# Enthalpies of isomers, calculated (isolated molecules, 298.15 K)

## C8H18N2O2 (±0.9 kJ/mol)

isomer: relative enthalpy (kJ/mol)
- CN[C@H]1COCC[C@]1(NC)OC: 0
- CN[C@H]1COCC[C@@]1(NC)OC: 6

## C13H21N7O4 (±1.4 kJ/mol)

- C=C[C@]1(CN)N[C@H](CNO)N[C@@H](OCC=O)[C@@H]1/N=C/c1ncon1: 0
- C=C[C@]1(CN)N[C@@H](CNO)N[C@H](OCC=O)[C@H]1/N=C/c1ncon1: 3
- C=C[C@]1(CN)N[C@H](CNO)N[C@H](OCC=O)[C@H]1/N=C\c1ncon1: 7
- C=C[C@]1(CN)N[C@H](CNO)N[C@@H](OCC=O)[C@H]1/N=C/c1ncon1: 10

## C7H16S (±1.5 kJ/mol)

- CCCC(C)(C)SC: 0
- CCCC[C@H](C)SC: 9

## C6H9FO (±0.8 kJ/mol)

- OC[C@H]1C[C@@H]1/C=C\F: 0
- OC[C@H]1C[C@H]1/C=C\F: 5
- OC[C@H]1C[C@H]1/C=C/F: 6
- OC[C@H]1C[C@@H]1/C=C/F: 7